Electron affinities of radicals (calculated, gas phase, 298.15 K, machine-learned potential, ±0.02 eV)

radical: anion, electron affinity (eV)
[CH2]C(=O)OCPOc1ccccc1: [CH2-]C(=O)OCPOc1ccccc1, 1.964
[CH2]C(=O)OPCC(C)C: [CH2-]C(=O)OPCC(C)C, 2.174
[CH2]C(=O)OPC[N+](=O)[O-]: [CH2-]C(=O)OPC[N+](=O)[O-], 2.576
[CH2]C(=O)PCc1ccc([N+](=O)[O-])cc1: [CH2-]C(=O)PCc1ccc([N+](=O)[O-])cc1, 2.768
[CH2]C(=O)PCc1ccco1: [CH2-]C(=O)PCc1ccco1, 2.354
CC(C)(C)CPC[O]: CC(C)(C)CPC[O-], 2.077